Geometry, calculated (gas phase, Å, at the energy minimum)

58
C19H35N3O
H -1.93 -0.74 -3.06
H 1.08 -2.94 -3.26
C 3.00 -1.61 1.68
H 0.60 -3.85 0.53
H 1.51 -2.74 -1.30
H 1.04 5.27 0.24
H 3.01 -1.17 -0.95
C 1.02 -2.87 0.74
H -0.22 4.91 2.42
C -1.34 0.84 1.30
C -1.50 2.49 2.99
H 4.08 -1.58 1.49
C 0.18 -3.43 -2.88
H 2.79 0.32 1.02
H -0.67 5.65 0.19
C -1.06 -0.80 -0.46
H 0.37 -2.38 1.46
C -1.36 2.20 0.55
H -0.29 -0.90 -3.71
C 1.07 -2.07 -0.58
N 2.29 -0.55 0.95
H 2.84 -1.44 2.74
H -2.45 -3.79 -2.70
H -0.31 -3.91 -3.73
H 0.76 2.14 0.10
H -1.09 4.04 -1.40
C -0.81 1.17 2.68
H -2.27 3.93 1.54
H -2.37 0.49 1.39
H 3.08 -3.43 0.50
H -0.28 1.71 -1.25
H 0.40 -0.31 0.95
C -0.15 3.84 -0.89
C -2.05 -3.25 -1.85
H 0.28 1.31 2.64
C 0.04 4.83 0.28
H -1.01 0.39 3.41
H 1.68 -0.02 -0.97
H -1.76 -3.98 -1.09
H 0.46 -4.22 -2.18
H -1.05 3.03 3.82
H 0.72 3.55 1.88
H -2.27 2.25 -0.05
C -0.82 -2.44 -2.28
N -0.57 -0.22 0.67
H -1.57 -1.99 -4.26
H 0.64 3.97 -1.63
C -0.19 2.39 -0.40
C 2.08 -0.89 -0.46
C 2.44 -2.99 1.28
C -1.18 -1.45 -3.39
N -0.24 -1.71 -1.11
C -1.40 3.28 1.67
C -0.15 4.16 1.64
H 2.48 -3.66 2.13
O -2.19 -0.52 -0.86
H -2.82 -2.60 -1.45
H -2.54 2.30 3.24

Structure: CC(C)(C)N(C(=O)N[C@H]1CC[C@H]2CCCC[C@H]21)[C@@H]1CCCNC1

58
C19H35N3O
H 2.25 2.02 3.39
H -3.99 -3.44 -2.27
H 1.57 -1.08 2.24
H 0.30 1.21 -1.08
H 5.35 -0.61 0.60
N 3.44 -0.99 1.32
H 1.11 3.06 4.21
H -1.05 0.19 3.43
C -1.55 -1.21 -1.89
H -2.36 -4.31 -0.64
H -0.40 1.16 -3.18
H 0.62 0.12 4.00
H 3.79 -1.74 1.91
H -2.92 -1.89 -0.39
C -1.95 -2.19 -0.80
H -1.06 3.41 3.57
H 2.36 2.38 -0.16
H -0.55 -1.47 -2.26
H 3.11 2.31 1.42
H -2.97 -4.66 -3.02
H 3.73 0.45 -0.91
C -0.98 2.87 2.63
C -1.54 0.28 -1.56
C -0.22 0.78 3.78
C 1.73 0.69 1.01
H 2.64 0.15 2.92
H -1.03 -3.90 -1.71
H 1.52 0.08 0.13
H 4.87 0.47 1.91
C 0.16 1.84 2.75
C -0.68 0.82 0.68
H -1.98 1.90 -2.96
H -1.24 -2.16 0.03
C -2.58 -2.63 -3.68
H -0.75 3.58 1.84
C -2.03 -3.59 -1.40
H -2.82 0.33 -4.56
H -1.60 -2.89 -4.09
H -1.93 2.40 2.42
C 1.37 2.63 3.25
H -2.48 0.53 -1.07
H -3.29 -2.66 -4.51
H -3.51 -1.00 -2.68
C 2.79 1.70 0.58
H 4.80 1.68 -0.23
C -2.97 -3.65 -2.61
C -1.45 0.95 -2.94
C 4.51 -0.06 1.01
N 0.43 1.26 1.40
C 4.01 0.97 0.01
H -0.51 1.27 4.72
N -0.47 0.71 -0.68
H 1.61 3.45 2.57
O -1.76 0.57 1.17
C -2.51 -1.25 -3.07
H -1.25 -0.44 -4.62
C -2.03 -0.09 -3.94
C 2.32 -0.33 1.99

Structure: CC(C)(C)N(C(=O)N[C@H]1CC[C@H]2CCCC[C@@H]21)[C@H]1CCCNC1

58
C19H35N3O
H 0.79 0.78 -1.88
H -2.53 2.95 -2.73
C -1.98 0.05 -1.22
C 2.87 1.68 0.45
N -1.34 1.36 -0.97
H -2.50 2.03 1.46
C -1.81 -0.97 -0.09
H -2.39 -3.01 0.34
H 2.43 -1.04 3.46
H 3.24 -3.39 3.27
H 4.13 1.60 2.25
H -3.23 -1.61 -3.03
H 4.19 -1.08 3.50
H 2.81 0.16 -1.11
N 0.89 0.79 -0.88
C 3.22 1.16 1.85
H 2.41 1.37 2.54
H -3.05 0.25 -1.31
C 2.18 0.49 -0.28
C -1.44 3.75 -0.42
H -3.77 1.34 0.44
C -1.55 -0.57 -2.55
H 4.24 -2.95 1.90
H -0.87 3.71 0.50
H -0.76 3.90 -1.26
H 1.23 -0.48 1.37
H 4.24 -0.56 1.06
O -0.09 1.57 1.00
H 3.03 -2.24 -0.35
C -3.15 2.72 -1.86
C -2.12 -2.79 -1.80
H -0.48 -0.80 -2.52
H 2.20 2.54 0.49
H -0.75 -1.20 0.03
N -2.25 -1.81 -2.87
C 3.33 -0.35 1.65
H -2.11 4.60 -0.38
H 1.27 -2.27 -0.39
H 3.77 1.97 -0.09
H -1.71 0.15 -3.36
H -3.64 -2.06 -0.46
H -2.16 -0.55 0.85
C 2.14 -3.02 1.45
H -3.77 3.06 0.79
H 1.19 -2.90 1.99
H -3.79 1.88 -2.10
C 3.32 -1.26 2.86
C 2.13 -2.07 0.25
C -2.56 -2.26 -0.44
C -3.13 2.21 0.59
C -0.17 1.27 -0.18
C 2.13 -0.64 0.76
C -2.26 2.48 -0.64
H -3.80 3.58 -1.67
H -2.68 -3.68 -2.07
H -1.07 -3.08 -1.74
H 2.19 -4.05 1.12
C 3.30 -2.72 2.41

Structure: CC(C)(C)N(C(=O)N[C@H]1CC[C@H]2CCCC[C@@H]21)[C@@H]1CCCNC1

48
C14H25N7O2
C 2.22 3.79 -0.00
H -4.31 0.07 0.26
H 0.28 -0.65 1.93
H 1.49 0.60 0.68
H -2.27 2.30 -1.75
C -0.10 1.80 -0.02
C 2.21 2.44 0.29
H -1.52 -0.86 -1.74
N 1.19 1.52 0.37
H 3.31 -2.89 -0.34
H 1.45 4.48 -0.25
C 1.18 -3.16 0.26
N 3.54 4.10 0.10
H -3.93 1.80 -1.37
H 1.50 -4.16 0.58
C -2.76 2.16 1.01
N 2.63 -1.20 0.55
N 3.48 2.04 0.54
O 3.92 -0.76 0.32
C 2.46 -2.39 0.14
H -2.33 1.91 1.98
H -0.47 -2.53 -2.78
H 3.89 0.20 0.52
N 4.29 3.06 0.42
C -0.42 -0.62 -0.06
C -0.01 -2.19 -1.85
C 0.53 -3.40 -1.12
C -3.27 -0.17 0.44
H -3.15 -0.35 1.51
H -0.29 -4.11 -0.98
H 1.26 -3.89 -1.77
O -0.41 2.94 -0.32
H -0.67 -3.40 1.23
H -2.82 0.65 -2.11
N -1.04 -1.47 -1.10
C -0.36 -1.28 1.31
H 0.62 -2.90 2.30
C 0.17 -2.72 1.32
N -0.98 0.74 -0.00
H -1.34 -1.27 1.76
H 0.61 -0.47 -0.39
H -3.84 2.21 1.12
H -3.02 -1.08 -0.09
H -2.39 3.12 0.68
C -2.44 1.04 -0.00
H 0.82 -1.52 -2.13
C -2.89 1.47 -1.40
H 3.98 4.99 -0.04

Structure: CC(C)(C)N(C(=O)Nc1c[nH]nn1)[C@H]1CC[C@H](/C=N/O)CCN1